Bond strengths of C#CCC=CO, calculated (isolated molecules, 298.15 K, from a machine-learned potential, ±0.4 kcal/mol)

bond: radicals formed, bond dissociation enthalpy (kcal/mol)
C-H: C#C[CH]C=CO + [H] (hydrogen atom), 77.7
O-H: C#CCC=C[O] + [H] (hydrogen atom), 82.5
C-C: C#C[CH2] + [CH]=CO, 89.9
C-C: [C]#C + [CH2]C=CO, 107.8
C-O: [CH]=CCC#C + [OH] (hydroxyl radical), 109.3
C-H: C#CCC=[C]O + [H] (hydrogen atom), 109.4
C-H: C#CC[C]=CO + [H] (hydrogen atom), 111.3
C-H: [C]#CCC=CO + [H] (hydrogen atom), 133.4